Computed enthalpies of homolysis of OCCNCCO (isolated molecules, 298.15 K, ±0.4 kcal/mol)

| bond | radicals formed | enthalpy of homolysis (kcal/mol) |
| --- | --- | --- |
| O-H | [O]CCNCCO + [H] (hydrogen atom) | 105.5 |
| C-O | [OH] (hydroxyl radical) + [CH2]CNCCO | 95.3 |
| C-H | O[CH]CNCCO + [H] (hydrogen atom) | 94.1 |
| N-H | OCC[N]CCO + [H] (hydrogen atom) | 94.1 |
| C-H | OC[CH]NCCO + [H] (hydrogen atom) | 92.7 |
| C-N | [CH2]CO + [NH]CCO | 84.2 |
| C-C | [CH2]O + [CH2]NCCO | 80.3 |